Conformers (calculated, isolated molecules, atoms numbered as in the SMILES, hydrogens last, from a machine-learned potential, ±0.1 kcal/mol)

CS(=O)(=O)[C@@]12CC[C@@H](C#N)C[C@]1(N)CC2:

{"conformer": "1", "shape": "C1-S2-C5-C6 -58°; C11-C12-N13-H26 -45°; hydrogen bond N13-H···O3 2.26 Å", "relative_energy_kcal_per_mol": 0.00}
{"conformer": "2", "shape": "C1-S2-C5-C6 152°; C11-C12-N13-H26 -67°", "relative_energy_kcal_per_mol": 0.20}
{"conformer": "3", "shape": "C1-S2-C5-C6 -54°; C11-C12-N13-H26 -43°", "relative_energy_kcal_per_mol": 0.94}
{"conformer": "4", "shape": "C1-S2-C5-C6 61°; C11-C12-N13-H26 -177°", "relative_energy_kcal_per_mol": 1.01}

CS(=O)(=O)[C@@]12CC[C@H](C#N)C[C@]1(N)CC2:

{"conformer": "1", "shape": "C1-S2-C5-C6 151°; C11-C12-N13-H26 -69°", "relative_energy_kcal_per_mol": 0.00}
{"conformer": "2", "shape": "C1-S2-C5-C6 -56°; C11-C12-N13-H26 -166°; hydrogen bond N13-H···O4 2.29 Å", "relative_energy_kcal_per_mol": 0.34}
{"conformer": "3", "shape": "C1-S2-C5-C6 -54°; C11-C12-N13-H26 -169°; hydrogen bond N13-H···O3 2.29 Å", "relative_energy_kcal_per_mol": 1.26}
{"conformer": "4", "shape": "C1-S2-C5-C6 73°; C11-C12-N13-H26 -55°; hydrogen bond N13-H···O4 2.30 Å", "relative_energy_kcal_per_mol": 2.41}
{"conformer": "5", "shape": "C1-S2-C5-C6 159°; C11-C12-N13-H26 56°", "relative_energy_kcal_per_mol": 2.72}